Enthalpies of isomers, calculated (gas phase, 298.15 K)

C13H14O4 (±0.3 kcal/mol):

isomer: enthalpy above the lowest of these (kcal/mol)
- O=C(O)C[C@H]1CC[C@H](Oc2ccccc2)C1=O: 0.0
- O=C(O)C[C@H]1CC[C@@H](Oc2ccccc2)C1=O: 1.3

C7H14O2SSi (±0.5 kcal/mol):

- C[Si](C)(C)CSC(=O)CC=O: 3.5
- C[Si](C)(C)CC(=O)SCC=O: 0.0
- CSC(=O)CC(=O)[Si](C)(C)C: 6.1

C12H19N5O4S (±0.9 kcal/mol):

- CN[C@H]1[C@H]2[C@@H](CCO[C@]2(C(=O)O)N(C)c2nnon2)C[C@H]1S: 0.0
- C=C[C@H]1[C@H](O)C[C@@H]1S[C@H](OCC)N(C(=O)OC)c1nn[nH]n1: 1.7